Reaction enthalpies from bond strengths, computed (gas phase, 298.15 K, bond dissociation enthalpies in kcal/mol, from a machine-learned potential, ±0.5 kcal/mol)

C=CCSC=CC(=C)C + O → C=CO + C=C(C)C=CSC
Broken: C-C in C=CCSC=CC(=C)C 93.9, O-H in O 118.6
Formed: C-O in C=CO 109.7, C-H in C=C(C)C=CSC 93.4
ΔH = 212.5 - 203.1 = 9.4 kcal/mol

CC(=O)C(O)C(=O)OCO + CCl → CO + CC(=O)C(Cl)C(=O)OCO
Broken: O-C in CC(=O)C(O)C(=O)OCO 87.3, C-Cl in CCl 83.6
Formed: O-C in CO 91.8, C-Cl in CC(=O)C(Cl)C(=O)OCO 70.6
ΔH = 170.9 - 162.4 = 8.5 kcal/mol